**Calculated reaction thermochemistry (gas phase, 298.15 K, ±0.6 kcal/mol)**

| reaction | reaction enthalpy (kcal/mol) |
| --- | --- |
| BrC1CCOCC1 ⇌ C1=CCOCC1 + Br | 18.8 |
| BrC1CCOCC1 + Cl ⇌ ClC1CCOCC1 + Br | 1.8 |
| BrC1CCOCC1 + N ⇌ NC1CCOCC1 + Br | 5.1 |
| BrC1CCOCC1 + ClCl ⇌ ClC1COCCC1Br + Cl | -29.3 |
| C#CC1CCOCC1 + ClCl ⇌ C#CC1(Cl)CCOCC1 + Cl | -29.3 |
| C#CC1CCOCC1 + C ⇌ C#C + CC1CCOCC1 | 8.4 |
| C#CC1CCOCC1 + [H][H] ⇌ C=CC1CCOCC1 | -40.4 |
| C#CC1CCOCC1 + ClCl ⇌ C#CC1CCOC(Cl)C1 + Cl | -34.1 |
| C1CC(C2CC2)CCO1 + [H][H] ⇌ CCCC1CCOCC1 | -35.4 |
| C1CC(C2CC2)CCO1 + [H][H] ⇌ CC(C)C1CCOCC1 | -36.1 |
| C1CC(C2CC2)CCO1 + ClCl ⇌ ClC1CC(C2CC2)CCO1 + Cl | -34.6 |
| C1CC(C2CC2)CCO1 + ClCl ⇌ ClC1CC1C1CCOCC1 + Cl | -28.3 |
| CC(=O)NC1CCOCC1 + O ⇌ CC(=O)O + NC1CCOCC1 | 5.6 |
| CC(=O)NC1CCOCC1 + ClCl ⇌ CC(=O)NC1CCOC(Cl)C1 + Cl | -33.4 |
| CC(=O)NC1CCOCC1 + C ⇌ CC + O=CNC1CCOCC1 | 8.8 |
| CC(=O)NC1CCOCC1 + ClCl ⇌ CC(=O)NC1CCOCC1Cl + Cl | -30.9 |
| CN(C)C1CCOCC1 + ClCl ⇌ CN(CCl)C1CCOCC1 + Cl | -35.2 |
| CN(C)C1CCOCC1 + ClCl ⇌ CN(C)C1CCOCC1Cl + Cl | -30.0 |
| COC1CCOCC1 + ClCl ⇌ COC1(Cl)CCOCC1 + Cl | -35.6 |
| COC1CCOCC1 + ClCl ⇌ ClCOC1CCOCC1 + Cl | -32.6 |
| CS(=O)(=O)C1CCOCC1 + ClCl ⇌ O=S(=O)(CCl)C1CCOCC1 + Cl | -25.1 |
| CS(=O)(=O)C1CCOCC1 + ClCl ⇌ CS(=O)(=O)C1CCOCC1Cl + Cl | -31.0 |
| ClC1CCOCC1 + ClCl ⇌ ClC1CCOC(Cl)C1 + Cl | -33.6 |
| ClC1CCOCC1 ⇌ C1=CCOCC1 + Cl | 17.0 |
| ClC1CCOCC1 + ClCl ⇌ ClC1CCOCC1Cl + Cl | -29.3 |
| ClC1CCOCC1 + O ⇌ OC1CCOCC1 + Cl | 5.6 |